Calculated enthalpies of isomers (gas phase, 298.15 K):

**C7H9F3O2 (±0.01 eV)**

isomer: ΔH relative to the lowest isomer listed (eV)
CC(=O)C[C@H]1C[C@@H]1OC(F)(F)F: 0.016
CC(=O)C[C@H]1C[C@H]1OC(F)(F)F: 0.000

**C13H18N2O2 (±0.012 eV)**

COc1ccc(CN(C)/C=C/NC(C)=O)cc1: 0.021
COc1ccc(CN(C)/C=C\NC(C)=O)cc1: 0.000

**C17H29N3O2S (±0.014 eV)**

CC(C)c1ccnc(NS(=O)(=O)[C@H]2CC[C@H](C(C)(C)C)NC2)c1: 0.013
CC(C)c1ccnc(NS(=O)(=O)[C@H]2CC[C@@H](C(C)(C)C)NC2)c1: 0.000

**C9H7ClF3NO (±0.03 eV)**

FC(F)(F)O[C@H]1N[C@@H]1c1ccc(Cl)cc1: 1.608
O=C(N[C@H](Cl)C(F)(F)F)c1ccccc1: 0.123
O=C(NCCl)c1cccc(C(F)(F)F)c1: 0.064
O=C(CCl)Nc1cccc(C(F)(F)F)c1: 0.037
O=C(NCC(F)(F)F)c1cccc(Cl)c1: 0.007
O=C(CC(F)(F)F)Nc1cccc(Cl)c1: 0.000

**C14H11FO2S (±0.03 eV)**

O=C(/C=C/c1ccc(F)cc1)OCc1cccs1: 0.476
O=C1OC[C@H](c2ccc(F)cc2)[C@H]1c1cccs1: 0.000

**C5H7F3O3S (±0.01 eV)**

C[S@](=O)C/C(O)=C/OC(F)(F)F: 0.040
C[S@](=O)C/C(O)=C\OC(F)(F)F: 0.000

**C13H24N2O2S2 (±0.013 eV)**

CCC[C@H](C)[C@H]1CCC[C@@](S)(/C(=N\O)NC(C)=O)S1: 0.354
CCC[C@H](C)[C@H]1CCC[C@@](S)(/C(=N/O)NC(C)=O)S1: 0.089
CCC[C@H](C)[C@H]1CCC[C@](S)(/C(=N/O)NC(C)=O)S1: 0.000

**C13H13ClO (±0.011 eV)**

C=C/C=C\[C@H](OC=C)c1ccc(Cl)cc1: 0.068
C=C/C=C/[C@H](OC=C)c1ccc(Cl)cc1: 0.000